Geometry and vibrations of NC(=O)[C@@H](F)Cl, C2H3ClFNO (computed, isolated molecules, Å, at the energy minimum)

9
NC(=O)[C@@H](F)Cl
C -0.0169 -0.7594 0.7542
C -0.4642 0.0037 -0.4893
H 0.1436 1.5129 -1.6973
H -0.2814 -1.8071 0.6628
H 1.2648 1.1097 -0.4310
F 1.3322 -0.6488 0.9453
O -1.5167 -0.2747 -1.0188
N 0.3864 0.9677 -0.8915
Cl -0.8478 -0.1040 2.1656

Frequencies (harmonic, cm-1): 54, 199, 271, 288, 368, 496, 557, 587, 697, 841, 921, 1088, 1101, 1276, 1338, 1409, 1625, 1796, 3155, 3613, 3752
Zero-point energy: 36.4 kcal/mol
Entropy at 298.15 K (vibrations below 60 cm^-1 counted as 60): 337.4 J/(mol K)
Rotational constants (GHz): 4.080, 2.337, 1.787